# Heats of reaction, calculated (isolated molecules, 298.15 K, ±0.04 eV)

| reaction | type | ΔH (eV) | ΔG (eV) |
| --- | --- | --- | --- |
| CS(=O)(=O)c1ccc2ccc(C=O)cc2n1 + O[N+](=O)[O-] -> CS(=O)(=O)c1cc([N+](=O)[O-])c2ccc(C=O)cc2n1 + O | nitration of the aromatic ring with nitric acid | -0.957 | -0.897 |
| CS(=O)(=O)c1ccc2ccc(C=O)cc2n1 + NO -> CS(=O)(=O)c1ccc2ccc(C=NO)cc2n1 + O | oxime formation | -0.575 | -0.513 |
| CS(=O)(=O)c1ccc2ccc(C=O)cc2n1 + O -> CS(=O)(=O)c1ccc2ccc(C(O)O)cc2n1 | hydration of the carbonyl group | -0.170 | 0.324 |
| CS(=O)(=O)c1ccc2ccc(C=O)cc2n1 + CN -> CN=Cc1ccc2ccc(S(C)(=O)=O)nc2c1 + O | imine formation with methylamine | -0.276 | -0.216 |
| CS(=O)(=O)c1ccc2ccc(C=O)cc2n1 + OO -> CS(=O)(=O)c1ccc2ccc(C(=O)O)cc2n1 + O | oxidation of the C(=O)-H group with hydrogen peroxide | -3.768 | -3.704 |
| CS(=O)(=O)c1ccc2ccc(C=O)cc2n1 + ClCl -> CS(=O)(=O)c1nc2cc(C=O)ccc2cc1Cl + Cl | chlorination of the aromatic ring | -1.047 | -1.018 |
| CS(=O)(=O)c1ccc2ccc(C=O)cc2n1 + C#N -> CS(=O)(=O)c1ccc2ccc(C(O)C#N)cc2n1 | addition of hydrogen cyanide to the carbonyl group | -0.357 | 0.125 |
| CS(=O)(=O)c1ccc2ccc(C=O)cc2n1 + O[N+](=O)[O-] -> CS(=O)(=O)c1nc2cc(C=O)ccc2cc1[N+](=O)[O-] + O | nitration of the aromatic ring with nitric acid | -0.802 | -0.728 |
| CS(=O)(=O)c1ccc2ccc(C=O)nc2c1 + ClCl -> O=Cc1ccc2ccc(S(=O)(=O)CCl)cc2n1 + Cl | chlorination of a saturated carbon | -0.992 | -0.955 |
| CS(=O)(=O)c1ccc2ccc(C=O)nc2c1 + CN -> CN=Cc1ccc2ccc(S(C)(=O)=O)cc2n1 + O | imine formation with methylamine | -0.315 | -0.255 |
| CS(=O)(=O)c1ccc2ccc(C=O)nc2c1 + ClCl -> CS(=O)(=O)c1cc(Cl)c2ccc(C=O)nc2c1 + Cl | chlorination of the aromatic ring | -1.211 | -1.187 |
| CS(=O)(=O)c1ccc2ccc(C=O)nc2c1 + C#N -> CS(=O)(=O)c1ccc2ccc(C(O)C#N)nc2c1 | addition of hydrogen cyanide to the carbonyl group | -0.541 | -0.048 |
| CS(=O)(=O)c1ccc2ccc(C=O)nc2c1 + OO -> CS(=O)(=O)c1ccc2ccc(C(=O)O)nc2c1 + O | oxidation of the C(=O)-H group with hydrogen peroxide | -3.795 | -3.721 |
| CS(=O)(=O)c1ccc2ccc(C=O)nc2c1 + C -> C=O + Cc1ccc2ccc(S(C)(=O)=O)cc2n1 | exchange of groups with methane | 0.419 | 0.337 |
| CS(=O)(=O)c1ccc2ccc(C=O)nc2c1 + NO -> CS(=O)(=O)c1ccc2ccc(C=NO)nc2c1 + O | oxime formation | -0.619 | -0.555 |
| CS(=O)(=O)c1ccc2ccc(C=O)nc2c1 + O[N+](=O)[O-] -> CS(=O)(=O)c1cc2nc(C=O)ccc2cc1[N+](=O)[O-] + O | nitration of the aromatic ring with nitric acid | -0.951 | -0.876 |
| CS(=O)(=O)c1ccc2ccc(CN)cc2n1 + ClCl -> CS(=O)(=O)c1ccc2ccc(C(N)Cl)cc2n1 + Cl | chlorination of a saturated carbon | -1.452 | -1.405 |
| CS(=O)(=O)c1ccc2ccc(CN)cc2n1 + ClCl -> CS(=O)(=O)c1ccc2c(Cl)cc(CN)cc2n1 + Cl | chlorination of the aromatic ring | -1.240 | -1.217 |
| CS(=O)(=O)c1ccc2ccc(CN)cc2n1 + ClCl -> NCc1ccc2ccc(S(=O)(=O)CCl)nc2c1 + Cl | chlorination of a saturated carbon | -1.008 | -0.970 |
| CS(=O)(=O)c1ccc2ccc(CN)cc2n1 + O[N+](=O)[O-] -> CS(=O)(=O)c1cc([N+](=O)[O-])c2ccc(CN)cc2n1 + O | nitration of the aromatic ring with nitric acid | -1.011 | -0.952 |
| CS(=O)(=O)c1ccc2ccc(CN)cc2n1 + ClCl -> CS(=O)(=O)c1cc(Cl)c2ccc(CN)cc2n1 + Cl | chlorination of the aromatic ring | -1.242 | -1.218 |
| CS(=O)(=O)c1ccc2ccc(CN)cc2n1 + O[N+](=O)[O-] -> CS(=O)(=O)c1nc2cc(CN)ccc2cc1[N+](=O)[O-] + O | nitration of the aromatic ring with nitric acid | -0.854 | -0.779 |
| CS(=O)(=O)c1ccc2ccc(CN)cc2n1 + C -> CN + Cc1ccc2ccc(S(C)(=O)=O)nc2c1 | exchange of groups with methane | 0.179 | 0.078 |
| CS(=O)(=O)c1ccc2ccc(CO)cc2n1 -> CS(=O)(=O)c1ccc2ccc(C=O)cc2n1 + [H][H] | loss of hydrogen from the alcohol | 0.645 | 0.278 |
| CS(=O)(=O)c1ccc2ccc(CO)cc2n1 + ClCl -> CS(=O)(=O)c1nc2cc(CO)ccc2cc1Cl + Cl | chlorination of the aromatic ring | -1.051 | -1.022 |
| CS(=O)(=O)c1ccc2ccc(CO)cc2n1 + ClCl -> CS(=O)(=O)c1ccc2cc(Cl)c(CO)cc2n1 + Cl | chlorination of the aromatic ring | -1.248 | -1.214 |
| CS(=O)(=O)c1ccc2ccc(CO)cc2n1 + ClCl -> O=S(=O)(CCl)c1ccc2ccc(CO)cc2n1 + Cl | chlorination of a saturated carbon | -1.007 | -0.968 |
| CS(=O)(=O)c1ccc2ccc(CO)cc2n1 + ClCl -> CS(=O)(=O)c1ccc2ccc(C(O)Cl)cc2n1 + Cl | chlorination of a saturated carbon | -1.410 | -1.371 |
| CS(=O)(=O)c1ccc2ccc(CO)cc2n1 + O[N+](=O)[O-] -> CS(=O)(=O)c1ccc2ccc(CO)c([N+](=O)[O-])c2n1 + O | nitration of the aromatic ring with nitric acid | -1.074 | -0.987 |
| CS(=O)(=O)c1ccc2ccc(CO)cc2n1 + O[N+](=O)[O-] -> CS(=O)(=O)c1cc([N+](=O)[O-])c2ccc(CO)cc2n1 + O | nitration of the aromatic ring with nitric acid | -0.998 | -0.940 |
| CS(=O)(=O)c1ccc2ccc(CO)cc2n1 + C -> CO + Cc1ccc2ccc(S(C)(=O)=O)nc2c1 | exchange of groups with methane | 0.186 | 0.086 |
| CS(=O)(=O)c1ccc2ccc(CO)nc2c1 -> CS(=O)(=O)c1ccc2ccc(C=O)nc2c1 + [H][H] | loss of hydrogen from the alcohol | 0.801 | 0.426 |
| CS(=O)(=O)c1ccc2ccc(CO)nc2c1 + O[N+](=O)[O-] -> CS(=O)(=O)c1cc2nc(CO)ccc2cc1[N+](=O)[O-] + O | nitration of the aromatic ring with nitric acid | -0.970 | -0.894 |
| CS(=O)(=O)c1ccc2ccc(CO)nc2c1 + O[N+](=O)[O-] -> CS(=O)(=O)c1ccc2cc([N+](=O)[O-])c(CO)nc2c1 + O | nitration of the aromatic ring with nitric acid | -1.065 | -0.975 |
| CS(=O)(=O)c1ccc2ccc(CO)nc2c1 + ClCl -> CS(=O)(=O)c1ccc2ccc(C(O)Cl)nc2c1 + Cl | chlorination of a saturated carbon | -1.425 | -1.380 |
| CS(=O)(=O)c1ccc2ccc(CO)nc2c1 + ClCl -> CS(=O)(=O)c1cc2nc(CO)ccc2cc1Cl + Cl | chlorination of the aromatic ring | -1.085 | -1.048 |
| CS(=O)(=O)c1ccc2ccc(CO)nc2c1 + ClCl -> CS(=O)(=O)c1ccc2ccc(CO)nc2c1Cl + Cl | chlorination of the aromatic ring | -1.041 | -0.999 |
| CS(=O)(=O)c1ccc2ccc(CO)nc2c1 + C -> CO + Cc1ccc2ccc(S(C)(=O)=O)cc2n1 | exchange of groups with methane | 0.281 | 0.166 |
| CS(=O)(=O)c1ccc2ccc(CO)nc2c1 + ClCl -> O=S(=O)(CCl)c1ccc2ccc(CO)nc2c1 + Cl | chlorination of a saturated carbon | -1.001 | -0.962 |
| CS(=O)(=O)c1ccc2ccc(Cl)nc2c1 + ClCl -> O=S(=O)(CCl)c1ccc2ccc(Cl)nc2c1 + Cl | chlorination of a saturated carbon | -0.992 | -0.955 |
| CS(=O)(=O)c1ccc2ccc(Cl)nc2c1 + O[N+](=O)[O-] -> CS(=O)(=O)c1ccc2cc([N+](=O)[O-])c(Cl)nc2c1 + O | nitration of the aromatic ring with nitric acid | -0.882 | -0.819 |
| CS(=O)(=O)c1ccc2ccc(Cl)nc2c1 + O[N+](=O)[O-] -> CS(=O)(=O)c1ccc2c([N+](=O)[O-])cc(Cl)nc2c1 + O | nitration of the aromatic ring with nitric acid | -0.980 | -0.919 |
| CS(=O)(=O)c1ccc2ccc(Cl)nc2c1 + ClCl -> CS(=O)(=O)c1ccc2c(Cl)cc(Cl)nc2c1 + Cl | chlorination of the aromatic ring | -1.224 | -1.198 |
| CS(=O)(=O)c1ccc2ccc(Cl)nc2c1 + ClCl -> CS(=O)(=O)c1cc2nc(Cl)ccc2cc1Cl + Cl | chlorination of the aromatic ring | -1.081 | -1.047 |
| CS(=O)(=O)c1ccc2ccc(F)cc2n1 + O[N+](=O)[O-] -> CS(=O)(=O)c1ccc2ccc(F)c([N+](=O)[O-])c2n1 + O | nitration of the aromatic ring with nitric acid | -0.847 | -0.798 |
| CS(=O)(=O)c1ccc2ccc(F)cc2n1 + ClCl -> O=S(=O)(CCl)c1ccc2ccc(F)cc2n1 + Cl | chlorination of a saturated carbon | -1.002 | -0.963 |
| CS(=O)(=O)c1ccc2ccc(F)cc2n1 + ClCl -> CS(=O)(=O)c1ccc2ccc(F)c(Cl)c2n1 + Cl | chlorination of the aromatic ring | -1.081 | -1.057 |
| CS(=O)(=O)c1ccc2ccc(F)cc2n1 + ClCl -> CS(=O)(=O)c1cc(Cl)c2ccc(F)cc2n1 + Cl | chlorination of the aromatic ring | -1.231 | -1.206 |
| CS(=O)(=O)c1ccc2ccc(F)cc2n1 + O[N+](=O)[O-] -> CS(=O)(=O)c1cc([N+](=O)[O-])c2ccc(F)cc2n1 + O | nitration of the aromatic ring with nitric acid | -0.986 | -0.926 |
| CS(=O)(=O)c1ccc2ccc(F)nc2c1 + O[N+](=O)[O-] -> CS(=O)(=O)c1cc2nc(F)ccc2cc1[N+](=O)[O-] + O | nitration of the aromatic ring with nitric acid | -0.964 | -0.893 |
| CS(=O)(=O)c1ccc2ccc(F)nc2c1 + ClCl -> CS(=O)(=O)c1ccc2cc(Cl)c(F)nc2c1 + Cl | chlorination of the aromatic ring | -1.111 | -1.084 |
| CS(=O)(=O)c1ccc2ccc(F)nc2c1 + ClCl -> O=S(=O)(CCl)c1ccc2ccc(F)nc2c1 + Cl | chlorination of a saturated carbon | -1.001 | -0.966 |
| CS(=O)(=O)c1ccc2ccc(F)nc2c1 + O[N+](=O)[O-] -> CS(=O)(=O)c1cc([N+](=O)[O-])c2ccc(F)nc2c1 + O | nitration of the aromatic ring with nitric acid | -1.058 | -0.997 |
| CS(=O)(=O)c1ccc2ccc(F)nc2c1 + ClCl -> CS(=O)(=O)c1ccc2c(Cl)cc(F)nc2c1 + Cl | chlorination of the aromatic ring | -1.218 | -1.193 |
| CS(=O)(=O)c1ccc2ccc(S(C)(=O)=O)nc2c1 + O[N+](=O)[O-] -> CS(=O)(=O)c1cc([N+](=O)[O-])c2ccc(S(C)(=O)=O)nc2c1 + O | nitration of the aromatic ring with nitric acid | -1.017 | -0.955 |
| CS(=O)(=O)c1ccc2ccc(S(C)(=O)=O)nc2c1 + ClCl -> CS(=O)(=O)c1ccc2c(Cl)cc(S(C)(=O)=O)nc2c1 + Cl | chlorination of the aromatic ring | -1.218 | -1.192 |
| CS(=O)(=O)c1ccc2ccc(S(C)(=O)=O)nc2c1 + ClCl -> CS(=O)(=O)c1ccc2ccc(S(=O)(=O)CCl)cc2n1 + Cl | chlorination of a saturated carbon | -0.990 | -0.953 |
| CS(=O)(=O)c1ccc2ccc(S(C)(=O)=O)nc2c1 + ClCl -> CS(=O)(=O)c1ccc2ccc(S(=O)(=O)CCl)nc2c1 + Cl | chlorination of a saturated carbon | -0.992 | -0.950 |
| CS(=O)(=O)c1ccc2ccc(S(C)(=O)=O)nc2c1 + O[N+](=O)[O-] -> CS(=O)(=O)c1ccc2cc([N+](=O)[O-])c(S(C)(=O)=O)cc2n1 + O | nitration of the aromatic ring with nitric acid | -0.939 | -0.861 |
| CS(=O)(=O)c1ccc2ccc(S(C)(=O)=O)nc2c1 + ClCl -> CS(=O)(=O)c1ccc2cc(Cl)c(S(C)(=O)=O)cc2n1 + Cl | chlorination of the aromatic ring | -1.079 | -1.042 |
| CS(=O)(=O)c1ccc2ccc(S)cc2n1 + ClCl -> CS(=O)(=O)c1ccc2c(Cl)cc(S)cc2n1 + Cl | chlorination of the aromatic ring | -1.219 | -1.195 |
| CS(=O)(=O)c1ccc2ccc(S)cc2n1 + ClCl -> O=S(=O)(CCl)c1ccc2ccc(S)cc2n1 + Cl | chlorination of a saturated carbon | -1.007 | -0.964 |
| CS(=O)(=O)c1ccc2ccc(S)cc2n1 + ClCl -> CS(=O)(=O)c1nc2cc(S)ccc2cc1Cl + Cl | chlorination of the aromatic ring | -1.049 | -1.019 |
| CS(=O)(=O)c1ccc2ccc(S)cc2n1 + O[N+](=O)[O-] -> CS(=O)(=O)c1cc([N+](=O)[O-])c2ccc(S)cc2n1 + O | nitration of the aromatic ring with nitric acid | -1.002 | -0.939 |
| CS(=O)(=O)c1ccc2ccc(S)cc2n1 + O[N+](=O)[O-] -> CS(=O)(=O)c1ccc2ccc(S)c([N+](=O)[O-])c2n1 + O | nitration of the aromatic ring with nitric acid | -1.014 | -0.941 |
| CS(=O)(=O)c1ccc2ccc(S)nc2c1 + O[N+](=O)[O-] -> CS(=O)(=O)c1ccc2cc([N+](=O)[O-])c(S)nc2c1 + O | nitration of the aromatic ring with nitric acid | -1.059 | -0.975 |
| CS(=O)(=O)c1ccc2ccc(S)nc2c1 + ClCl -> CS(=O)(=O)c1cc2nc(S)ccc2cc1Cl + Cl | chlorination of the aromatic ring | -1.088 | -1.054 |
| CS(=O)(=O)c1ccc2ccc(S)nc2c1 + ClCl -> O=S(=O)(CCl)c1ccc2ccc(S)nc2c1 + Cl | chlorination of a saturated carbon | -0.998 | -0.960 |
| CS(=O)(=O)c1ccc2ccc(S)nc2c1 + ClCl -> CS(=O)(=O)c1ccc2ccc(S)nc2c1Cl + Cl | chlorination of the aromatic ring | -1.033 | -0.993 |
| CS(=O)(=O)c1ccc2ccc(S)nc2c1 + O[N+](=O)[O-] -> CS(=O)(=O)c1ccc2c([N+](=O)[O-])cc(S)nc2c1 + O | nitration of the aromatic ring with nitric acid | -1.013 | -0.951 |
| CS(=O)(=O)c1ccc2ccc([N+](=O)[O-])cc2n1 + ClCl -> CS(=O)(=O)c1ccc2cc(Cl)c([N+](=O)[O-])cc2n1 + Cl | chlorination of the aromatic ring | -0.933 | -0.913 |
| CS(=O)(=O)c1ccc2ccc([N+](=O)[O-])cc2n1 + 3 [H][H] -> CS(=O)(=O)c1ccc2ccc(N)cc2n1 + 2 O | reduction of the nitro group with hydrogen | -4.899 | -4.760 |
| CS(=O)(=O)c1ccc2ccc([N+](=O)[O-])cc2n1 + ClCl -> O=[N+]([O-])c1ccc2ccc(S(=O)(=O)CCl)nc2c1 + Cl | chlorination of a saturated carbon | -0.993 | -0.952 |
| CS(=O)(=O)c1ccc2ccc([N+](=O)[O-])cc2n1 + O[N+](=O)[O-] -> CS(=O)(=O)c1cc([N+](=O)[O-])c2ccc([N+](=O)[O-])cc2n1 + O | nitration of the aromatic ring with nitric acid | -0.932 | -0.873 |
| CS(=O)(=O)c1ccc2ccc([N+](=O)[O-])cc2n1 + ClCl -> CS(=O)(=O)c1nc2cc([N+](=O)[O-])ccc2cc1Cl + Cl | chlorination of the aromatic ring | -1.046 | -1.014 |
| CS(=O)(=O)c1ccc2ccc([N+](=O)[O-])cc2n1 + O[N+](=O)[O-] -> CS(=O)(=O)c1ccc2c([N+](=O)[O-])cc([N+](=O)[O-])cc2n1 + O | nitration of the aromatic ring with nitric acid | -0.984 | -0.922 |